# Computed conformers (isolated molecules, atoms numbered as in the SMILES, hydrogens last, ±0.4 kJ/mol)

## CP(C)NC(=O)NC#N

{"conformer": "1", "shape": "C1-P2-N4-C5 51°; P2-N4-C5-O6 0°; N4-C5-N7-C8 0°", "relative_energy_kj_per_mol": 0.00}
{"conformer": "2", "shape": "C1-P2-N4-C5 174°; P2-N4-C5-O6 3°; N4-C5-N7-C8 0°", "relative_energy_kj_per_mol": 8.26}
{"conformer": "3", "shape": "C1-P2-N4-C5 130°; P2-N4-C5-O6 179°; N4-C5-N7-C8 -180°", "relative_energy_kj_per_mol": 8.28}
{"conformer": "4", "shape": "C1-P2-N4-C5 129°; P2-N4-C5-O6 149°; N4-C5-N7-C8 -33°", "relative_energy_kj_per_mol": 15.36}
{"conformer": "5", "shape": "C1-P2-N4-C5 51°; P2-N4-C5-O6 0°; N4-C5-N7-C8 -179°", "relative_energy_kj_per_mol": 16.13}

## CP(C)NC(=O)NC(C)(C)C

{"conformer": "1", "shape": "C1-P2-N4-C5 -132°; P2-N4-C5-O6 -178°; N4-C5-N7-C8 -179°; C5-N7-C8-C9 -61°", "relative_energy_kj_per_mol": 0.00}
{"conformer": "2", "shape": "C1-P2-N4-C5 67°; P2-N4-C5-O6 149°; N4-C5-N7-C8 -175°; C5-N7-C8-C9 -63°", "relative_energy_kj_per_mol": 14.09}
{"conformer": "3", "shape": "C1-P2-N4-C5 80°; P2-N4-C5-O6 0°; N4-C5-N7-C8 -175°; C5-N7-C8-C9 178°", "relative_energy_kj_per_mol": 14.59}
{"conformer": "4", "shape": "C1-P2-N4-C5 -51°; P2-N4-C5-O6 0°; N4-C5-N7-C8 -1°; C5-N7-C8-C9 -179°", "relative_energy_kj_per_mol": 17.51}

## CP(C)NC(=O)NC(F)(F)F

{"conformer": "1", "shape": "C1-P2-N4-C5 129°; P2-N4-C5-O6 -177°; N4-C5-N7-C8 -174°; C5-N7-C8-F9 -63°", "relative_energy_kj_per_mol": 0.00}
{"conformer": "2", "shape": "C1-P2-N4-C5 -53°; P2-N4-C5-O6 0°; N4-C5-N7-C8 -173°; C5-N7-C8-F9 58°", "relative_energy_kj_per_mol": 6.20}
{"conformer": "3", "shape": "C1-P2-N4-C5 179°; P2-N4-C5-O6 5°; N4-C5-N7-C8 -27°; C5-N7-C8-F9 66°", "relative_energy_kj_per_mol": 8.01}
{"conformer": "4", "shape": "C1-P2-N4-C5 178°; P2-N4-C5-O6 2°; N4-C5-N7-C8 175°; C5-N7-C8-F9 -59°", "relative_energy_kj_per_mol": 15.59}

## CP(C)NC(=O)NCc1ccccc1

{"conformer": "1", "shape": "C1-P2-N4-C5 -131°; P2-N4-C5-O6 -177°; N4-C5-N7-C8 -169°; C5-N7-C8-C9 87°; N7-C8-C9-C10 105°", "relative_energy_kj_per_mol": 0.00}
{"conformer": "2", "shape": "C1-P2-N4-C5 130°; P2-N4-C5-O6 -175°; N4-C5-N7-C8 -170°; C5-N7-C8-C9 91°; N7-C8-C9-C10 111°", "relative_energy_kj_per_mol": 0.01}
{"conformer": "3", "shape": "C1-P2-N4-C5 130°; P2-N4-C5-O6 -178°; N4-C5-N7-C8 -171°; C5-N7-C8-C9 92°; N7-C8-C9-C10 -65°", "relative_energy_kj_per_mol": 0.03}
{"conformer": "4", "shape": "C1-P2-N4-C5 137°; P2-N4-C5-O6 -179°; N4-C5-N7-C8 -172°; C5-N7-C8-C9 95°; N7-C8-C9-C10 115°", "relative_energy_kj_per_mol": 0.40}
{"conformer": "5", "shape": "C1-P2-N4-C5 -52°; P2-N4-C5-O6 2°; N4-C5-N7-C8 169°; C5-N7-C8-C9 -88°; N7-C8-C9-C10 -104°", "relative_energy_kj_per_mol": 3.79}

## CP(C)NC(=O)NN

{"conformer": "1", "shape": "C1-P2-N4-C5 -50°; P2-N4-C5-O6 -3°; N4-C5-N7-N8 16°; C5-N7-N8-H17 -137°", "relative_energy_kj_per_mol": 0.00}
{"conformer": "2", "shape": "C1-P2-N4-C5 141°; P2-N4-C5-O6 179°; N4-C5-N7-N8 -168°; C5-N7-N8-H17 29°", "relative_energy_kj_per_mol": 2.11}
{"conformer": "3", "shape": "C1-P2-N4-C5 136°; P2-N4-C5-O6 -178°; N4-C5-N7-N8 -168°; C5-N7-N8-H17 -83°", "relative_energy_kj_per_mol": 2.11}
{"conformer": "4", "shape": "C1-P2-N4-C5 -52°; P2-N4-C5-O6 0°; N4-C5-N7-N8 -170°; C5-N7-N8-H17 24°", "relative_energy_kj_per_mol": 2.96}
{"conformer": "5", "shape": "C1-P2-N4-C5 83°; P2-N4-C5-O6 -2°; N4-C5-N7-N8 -171°; C5-N7-N8-H17 22°", "relative_energy_kj_per_mol": 12.09}

## CP(C)NC(=O)NO

{"conformer": "1", "shape": "C1-P2-N4-C5 52°; P2-N4-C5-O6 1°; N4-C5-N7-O8 -23°; C5-N7-O8-H17 126°", "relative_energy_kj_per_mol": 0.00}
{"conformer": "2", "shape": "C1-P2-N4-C5 114°; P2-N4-C5-O6 180°; N4-C5-N7-O8 168°; C5-N7-O8-H17 8°; hydrogen bond O8-H···O6 1.92 Å", "relative_energy_kj_per_mol": 8.15}
{"conformer": "3", "shape": "C1-P2-N4-C5 50°; P2-N4-C5-O6 0°; N4-C5-N7-O8 -173°; C5-N7-O8-H17 -1°; hydrogen bond O8-H···O6 1.91 Å", "relative_energy_kj_per_mol": 8.29}